Relaxed molecules, computed positions (Å). Atoms in no particular order

atom  x (Å)   y (Å)   z (Å)
H1    -0.620  -1.915  -1.988
C2    -0.470  -1.027  0.602
H3    0.678   0.571   -1.208
Cl4   3.473   1.900   -1.347
C5    1.803   2.434   -0.887
H6    0.438   -1.363  0.077
H7    1.930   3.164   -0.093
H8    -2.347  -1.348  -2.320
H9    -0.188  0.036   2.335
N10   -0.236  0.180   1.339
C11   -1.580  -0.906  -0.409
C12   -0.816  -2.137  1.578
H13   -1.074  -3.099  1.109
H14   -2.470  -0.393  -0.062
C15   0.567   1.171   0.819
H16   1.421   2.928   -1.775
C17   0.963   1.295   -0.457
H18   0.858   1.920   1.546
C19   -1.515  -1.419  -1.635
O20   -0.818  -1.993  2.775

SMILES: C=C[C@H](C=O)N/C=C/CCl

---

atom  x (Å)   y (Å)   z (Å)
C1    0.189   0.013   -0.266
H2    0.596   0.514   1.872
H3    0.330   0.911   -0.881
H4    2.406   -0.731  -0.707
Br5   -1.323  2.675   0.734
C6    0.619   -1.159  -1.157
O7    2.302   0.138   0.877
C8    1.098   0.236   0.935
O9    -0.183  -1.868  -1.695
C10   -1.985  0.915   0.578
H11   -1.714  -1.068  0.043
H12   -3.017  0.822   0.875
C13   -1.249  -0.095  0.129
O14   1.931   -1.303  -1.337

SMILES: O=C[C@H](/C=C\Br)C(=O)O

---

atom  x (Å)   y (Å)   z (Å)
H1    -0.126  1.498   -2.703
H2    0.383   -0.967  3.237
O3    0.504   1.525   -1.968
H4    1.237   -0.276  -1.310
C5    0.380   -0.084  2.607
H6    -1.052  0.962   0.280
O7    -1.354  -0.023  -2.933
O8    -1.041  -1.690  -1.502
O9    0.305   -1.640  0.816
C10   -0.776  -0.484  -1.981
H11   -0.423  0.592   2.898
H12   1.317   0.460   2.730
C13   -0.012  0.640   0.182
H14   -0.481  -1.859  -0.716
C15   0.229   -0.475  1.167
H16   0.594   1.501   0.470
C17   0.318   0.320   -1.277

SMILES: CC(=O)C[C@H](O)C(=O)O

---

atom  x (Å)   y (Å)   z (Å)
O1    1.757   1.130   1.151
H2    -3.728  1.470   -2.256
C3    -0.066  -0.912  0.076
C4    -1.675  2.016   -1.687
C5    -0.597  1.344   -1.045
H6    2.744   0.011   2.662
C7    2.331   0.989   2.454
H8    0.442   2.083   2.500
H9    -1.115  -1.703  1.821
C10   0.265   -2.600  -1.557
C11   -2.785  1.228   -1.799
C12   0.879   1.113   2.278
H13   -1.623  3.028   -2.056
C14   0.961   -1.837  -2.399
H15   1.338   -2.293  -3.300
H16   0.065   -3.642  -1.762
H17   -0.423  -0.143  3.465
S18   -2.530  -0.328  -1.131
O19   -0.283  -2.252  -0.364
H20   2.907   1.841   2.790
C21   -0.915  0.064   -0.688
C22   -0.424  -0.918  1.537
H23   1.151   -0.789  -2.239
H24   0.371   1.781   -0.847
H25   0.980   -0.641  -0.062
C26   -0.027  -0.043  2.461

SMILES: C=CO[C@H](/C=C\[C@H]1CO1)c1cccs1